Computed conformers (isolated molecules, atoms numbered as in the SMILES, hydrogens last, from a machine-learned potential, ±0.4 kJ/mol):

O=C(N[C@H]1CS[C@@H]2OCSC[C@@H]21)C1CCNCC1

conformer: shape | relative energy (kJ/mol)
- 1: O1-C2-N3-C4 -3°; C2-N3-C4-C5 164°; O1-C2-C13-C14 -55° | 0.00
- 2: O1-C2-N3-C4 -5°; C2-N3-C4-C5 167°; O1-C2-C13-C14 109° | 5.46
- 3: O1-C2-N3-C4 -2°; C2-N3-C4-C5 -65°; O1-C2-C13-C14 70° | 22.68
- 4: O1-C2-N3-C4 2°; C2-N3-C4-C5 -65°; O1-C2-C13-C14 -116° | 28.92

COC(=O)N1CCO[C@H](CO)C1

- 1: C1-O2-C3-O4 -1°; O2-C3-N5-C6 170°; O8-C9-C10-O11 58°; C9-C10-O11-H23 -49° | 0.00
- 2: C1-O2-C3-O4 1°; O2-C3-N5-C6 -13°; O8-C9-C10-O11 58°; C9-C10-O11-H23 -50° | 0.09
- 3: C1-O2-C3-O4 -2°; O2-C3-N5-C6 175°; O8-C9-C10-O11 59°; C9-C10-O11-H23 -50° | 0.23
- 4: C1-O2-C3-O4 -1°; O2-C3-N5-C6 171°; O8-C9-C10-O11 -58°; C9-C10-O11-H23 53° | 0.38
- 5: C1-O2-C3-O4 1°; O2-C3-N5-C6 -12°; O8-C9-C10-O11 -58°; C9-C10-O11-H23 53° | 0.97